# Enthalpies of isomers (calculated, isolated molecules, 298.15 K)

## C11H19N5O3S2 (±0.3 kcal/mol)

| isomer | enthalpy above the lowest of these (kcal/mol) |
| --- | --- |
| CS[C@@H]1CC[C@@H](NS(=O)(=O)c2cnncn2)CN[C@H](O)C1 | 0.0 |
| CS[C@@H]1CC[C@H](NS(=O)(=O)c2cnncn2)CN[C@H](O)C1 | 0.6 |
| CS[C@@H]1CC[C@H](NS(=O)(=O)c2cnncn2)CN[C@@H](O)C1 | 1.2 |
| CS[C@@H]1CC[C@@H](NS(=O)(=O)c2cnncn2)CN[C@@H](O)C1 | 1.4 |

## C11H14O (±0.2 kcal/mol)

| isomer | enthalpy above the lowest of these (kcal/mol) |
| --- | --- |
| C=C[C@@H](C=O)C[C@H](C#CC)C=C | 0.0 |
| C=C[C@@H](C=O)C[C@@H](C#CC)C=C | 1.0 |

## C13H14FNO4S (±0.9 kcal/mol)

| isomer | enthalpy above the lowest of these (kcal/mol) |
| --- | --- |
| CO[C@@]1(C=O)Oc2cc(C(C)=O)ccc2[C@@]1(F)[C@H](N)S | 0.0 |
| C[C@@H]1CO[C@]2(F)C[C@]12S(=O)(=O)c1ccc(C=O)c(N)c1 | 13.5 |

## C5H4F4O2 (±0.2 kcal/mol)

| isomer | enthalpy above the lowest of these (kcal/mol) |
| --- | --- |
| O=C(/C=C/[C@@H](O)F)C(F)(F)F | 0.0 |
| O=C(/C=C\[C@@H](O)F)C(F)(F)F | 2.0 |